Calculated proton affinities (gas phase, 298.15 K, ±0.5 kcal/mol)

COP(=O)(C=CO)OC:

ion formed: atom; proton affinity (kcal/mol)
COP(=[OH+])(C=CO)OC: O; 211.5
COP(=O)(C=CO)[OH+]C: O; 183.6

C1CC2NCSC2O1:

C1CC2[NH2+]CSC2O1: N; 215.3
C1CC2NC[SH+]C2O1: S; 201.6
C1CC2NCSC2[OH+]1: O; 199.5

N#Cc1ccon1:

N#Cc1cco[nH+]1: N; 187.0
[NH+]#Cc1ccon1: N; 180.8

C#CC(Cl)CCC=O:

C#CC(Cl)CCC=[OH+]: O; 192.4

C=C(C)C1OC1C:

C=C(C)C1[OH+]C1C: O; 197.5

C#CC(C)(C)CCO:

C#CC(C)(C)CC[OH2+]: O; 199.7

NC(=S)NOC(F)(F)F:

NC(=[SH+])NOC(F)(F)F: S; 204.0

CC#CNC(C)=O:

CC#CNC(C)=[OH+]: O; 208.8

[SiH3]C1COCO1:

[SiH3]C1C[OH+]CO1: O; 190.8
[SiH3]C1COC[OH+]1: O; 190.7